## Bonds broken and formed, calculated (gas phase, 298.15 K, bond dissociation enthalpies in kcal/mol, from a machine-learned potential, ±0.4 kcal/mol)

O=C=CF + hydrogen, [H][H] → hydrogen fluoride, F + ketene, C=C=O: ΔH -38.8 kcal/mol
  broken: F-C in O=C=CF 99.4, H-H in hydrogen, [H][H] 104.1
  formed: F-H in hydrogen fluoride, F 136.3, C-H in ketene, C=C=O 106.0